Distorted molecules, computed positions (bohr) and forces (hartree/bohr, ±0.00018). Atoms in the order of the SMILES, hydrogens last

# CS[C@H]1CC[C@@H](CN)CC1

Energy above the relaxed shape: 0.2789 hartree

27
positions, forces
C -7.067 -0.880 -1.424 0.0941 -0.0149 -0.0150
S -4.419 1.257 -1.208 -0.0207 0.0122 0.0223
C -2.032 -0.681 -2.487 0.0313 0.0034 0.0703
C -0.048 0.985 -3.104 0.1206 0.1488 -0.0627
C 1.365 2.496 -0.621 0.1820 -0.1920 -0.1795
C 2.691 -0.090 0.742 -0.1230 0.0764 0.0927
C 3.590 0.949 3.275 0.0251 -0.0863 0.0089
N 6.008 2.157 2.678 0.0237 -0.0758 0.1216
C 0.302 -1.735 1.660 0.1328 -0.0641 -0.0519
C -0.717 -2.603 -0.692 -0.1068 -0.1286 -0.0806
H -6.632 -2.591 -0.541 0.0002 -0.0240 0.0206
H -7.199 -1.206 -3.323 -0.0044 -0.0157 -0.0532
H -8.676 -0.119 -0.991 -0.0895 0.0474 0.0407
H -2.609 -1.159 -4.222 -0.0303 -0.0488 -0.0588
H -0.463 2.606 -4.798 -0.0061 -0.0367 0.0495
H 1.699 0.236 -4.229 -0.0318 -0.0066 0.0285
H 3.340 3.314 -1.087 -0.0463 0.0073 -0.0071
H 0.356 3.339 0.467 -0.1220 0.1028 0.1328
H 4.257 -0.972 0.002 0.0238 -0.0212 -0.0334
H 2.138 1.867 4.525 0.0145 0.0016 -0.0179
H 4.175 -1.040 4.454 -0.0141 0.0540 -0.0233
H 5.615 3.780 2.272 -0.0269 0.1201 -0.0496
H 6.406 2.605 4.640 0.0208 -0.0112 -0.0377
H 1.194 -3.362 2.789 -0.0200 0.0199 -0.0144
H -0.894 -0.787 2.713 -0.0573 0.0531 0.0517
H -2.808 -4.112 -0.413 0.0623 0.0316 0.0029
H 0.612 -4.077 -2.039 -0.0321 0.0472 0.0425

# N/C(COc1ccccc1)=N\O

Energy above the relaxed shape: 0.0684 hartree

22
positions, forces
N -0.957 -0.576 4.923 -0.0014 0.0017 0.0003
C -0.001 1.551 3.823 0.0020 -0.0002 0.0011
C 2.527 1.327 2.556 -0.0022 -0.0101 -0.0106
O 2.736 -0.921 1.114 -0.0225 -0.0031 -0.0379
C 1.180 -1.066 -1.571 0.1296 -0.0198 0.1960
C 1.791 -3.260 -2.504 -0.0064 -0.0594 -0.0633
C 0.570 -3.574 -4.796 0.0010 -0.0184 -0.0146
C -1.013 -1.690 -5.735 -0.0014 0.0026 0.0001
C -1.351 0.507 -4.348 -0.0173 0.0120 -0.0178
C -0.136 0.857 -2.034 -0.0832 0.0865 -0.0610
N -0.998 3.759 3.895 -0.0003 0.0004 -0.0008
O -3.302 3.632 5.261 -0.0029 0.0015 0.0007
H -0.362 -2.213 4.168 0.0017 0.0001 -0.0013
H -2.793 -0.493 5.400 -0.0001 0.0002 0.0004
H 2.872 3.008 1.422 0.0002 0.0029 0.0010
H 3.997 1.165 3.986 0.0007 0.0009 0.0008
H 3.035 -4.694 -1.752 -0.0012 0.0091 0.0062
H 0.856 -5.295 -5.860 -0.0012 -0.0002 -0.0022
H -1.968 -1.939 -7.520 0.0001 0.0001 0.0002
H -2.579 1.982 -5.047 -0.0011 -0.0006 -0.0024
H -0.455 2.571 -0.976 0.0057 -0.0053 0.0047
H -3.906 5.337 5.144 0.0003 -0.0011 0.0003

# CC(C)c1ccc(CCO)o1

Energy above the relaxed shape: 0.2172 hartree

25
positions, forces
C -1.318 -1.788 -4.208 -0.1001 0.0549 -0.0220
C -1.381 -3.288 -1.848 0.0126 0.1523 0.0533
C -3.651 -4.395 -1.313 -0.0986 -0.1563 -0.0201
C -0.870 -1.589 0.602 0.1538 -0.0881 -0.3089
C -1.859 -1.130 2.499 -0.2931 0.0415 0.3284
C -0.901 0.825 4.063 0.1264 -0.0395 -0.1414
C 1.448 1.099 2.586 -0.0741 0.0466 0.0906
C 3.444 2.891 2.964 0.0752 0.0561 -0.0118
C 3.777 5.020 0.857 -0.0485 -0.0483 -0.0127
O 4.377 4.005 -1.567 -0.0128 -0.0324 -0.0118
O 1.308 -0.207 0.525 0.0372 -0.0100 -0.0440
H -3.023 -0.105 -4.250 0.0226 -0.0532 0.0070
H -0.153 -0.297 -4.654 0.0602 0.0150 0.0011
H -1.711 -2.881 -5.897 0.0027 -0.0048 0.0001
H -0.080 -4.520 -2.065 0.0973 -0.0882 -0.0014
H -4.129 -5.932 -3.014 0.0126 0.0328 0.0373
H -3.715 -5.768 0.417 0.0025 0.0339 -0.0273
H -5.286 -3.311 -1.483 -0.0240 0.0267 0.0102
H -3.967 -1.735 3.295 0.0572 0.0014 -0.0338
H -1.289 1.512 5.736 -0.0232 0.0302 0.0794
H 3.633 3.986 4.766 -0.0201 -0.0185 -0.0090
H 5.330 2.090 2.787 0.0016 -0.0166 0.0043
H 1.944 5.920 0.768 -0.0041 0.0123 -0.0023
H 5.229 6.330 1.141 0.0201 0.0167 0.0176
H 3.393 2.429 -1.985 0.0165 0.0355 0.0171

# C[S@@](=O)N(C(=O)O)C(F)F

Energy above the relaxed shape: 0.0373 hartree

15
positions, forces
C -0.970 -2.361 2.579 -0.1007 -0.0326 -0.0018
S -1.176 0.871 2.122 -0.0447 -0.0037 -0.0358
O 0.601 1.927 3.884 0.0389 0.0237 0.0248
N 0.024 1.047 -0.862 0.0499 -0.0091 0.0178
C 2.744 0.386 -1.485 -0.0713 0.0384 0.1246
O 3.354 0.118 -3.518 0.0426 -0.0210 -0.0975
O 4.093 0.407 0.642 0.0056 -0.0025 -0.0039
C -1.569 1.503 -2.885 0.0318 -0.0858 -0.0390
F -2.681 3.590 -2.772 -0.0492 0.0682 0.0080
F -3.361 -0.477 -2.958 0.0005 0.0183 -0.0003
H 0.752 -3.139 2.379 0.0662 -0.0194 -0.0003
H -2.215 -3.381 1.090 0.0166 0.0223 0.0220
H -1.892 -2.838 4.454 0.0162 0.0091 -0.0198
H 3.183 1.174 2.118 0.0035 -0.0064 -0.0129
H -0.488 1.330 -4.678 -0.0060 0.0004 0.0140

# CP(C)[C@@H]1N[C@@H]1CC#N

Energy above the relaxed shape: 0.0121 hartree

20
positions, forces
C 3.918 1.467 -2.755 -0.0078 0.0337 0.0044
P 1.177 1.818 -0.515 0.0147 -0.0135 -0.0147
C 2.908 1.647 2.501 -0.0280 0.0126 -0.0151
C 0.135 -1.530 -0.726 -0.0267 0.0381 -0.0026
N -1.630 -2.057 -2.848 -0.0024 0.0102 0.0136
C -2.567 -2.110 -0.226 -0.0121 0.0048 -0.0035
C -4.618 -0.106 0.448 0.0556 0.0003 -0.0185
C -4.286 0.602 3.055 -0.0177 -0.0124 -0.0308
N -4.220 0.999 5.165 0.0073 0.0116 0.0472
H 5.113 -0.060 -2.215 0.0102 -0.0126 0.0055
H 5.053 3.267 -2.768 -0.0114 -0.0178 0.0001
H 3.214 1.140 -4.655 -0.0016 0.0005 -0.0010
H 3.960 3.349 2.705 0.0105 0.0132 0.0025
H 4.089 0.065 2.541 0.0201 -0.0247 0.0039
H 1.508 1.582 3.969 -0.0043 -0.0023 0.0101
H 1.407 -2.959 -0.224 0.0199 -0.0193 0.0064
H -1.365 -3.823 -3.460 0.0021 -0.0115 -0.0049
H -2.912 -3.930 0.628 -0.0015 -0.0034 -0.0009
H -6.425 -0.851 0.017 -0.0184 -0.0026 -0.0005
H -4.145 1.567 -0.687 -0.0086 -0.0049 -0.0012

# O=C(Cc1ccco1)[C@@H](O)CO

Energy above the relaxed shape: 0.0372 hartree

22
positions, forces
O -4.780 -1.642 1.479 -0.0001 0.0002 0.0000
C -2.660 -0.874 1.089 0.0004 -0.0006 0.0002
C -0.405 -2.632 1.047 0.0001 -0.0010 0.0003
C 1.349 -2.147 -1.087 0.0000 -0.0004 -0.0007
C 3.826 -1.506 -1.248 0.0001 -0.0009 -0.0005
C 4.388 -1.273 -3.888 -0.0001 0.0000 0.0006
C 2.205 -1.783 -5.119 -0.0003 0.0000 -0.0007
O 0.325 -2.322 -3.448 0.0004 0.0001 0.0005
C -2.238 1.940 0.670 0.0044 -0.0038 -0.0019
O -4.530 3.233 1.042 0.0021 0.0017 0.0007
C -0.300 2.986 2.512 0.0624 -0.0300 -0.0059
O -0.990 2.425 5.030 0.0062 -0.0010 -0.0050
H -1.133 -4.559 1.007 0.0001 0.0005 -0.0002
H 0.616 -2.366 2.821 -0.0003 0.0001 -0.0004
H 5.095 -1.241 0.318 0.0001 -0.0001 -0.0001
H 6.169 -0.793 -4.738 0.0000 0.0000 -0.0001
H 1.690 -1.849 -7.080 0.0000 0.0000 0.0000
H -1.552 2.203 -1.268 0.0001 0.0002 0.0002
H -5.807 1.934 1.199 -0.0004 -0.0010 0.0004
H 2.102 1.895 2.084 -0.0800 0.0375 0.0136
H -0.157 5.022 2.206 0.0056 -0.0021 -0.0002
H -2.660 3.100 5.271 -0.0009 0.0006 -0.0009

# C#C/C=C/N(C)COC(F)(F)F

Energy above the relaxed shape: 0.1617 hartree

20
positions, forces
C 1.242 -0.356 8.468 -0.0292 0.0015 -0.0368
C 0.026 -0.317 6.425 0.0555 -0.0044 0.0875
C -1.148 -0.510 4.076 -0.1137 0.0329 0.0895
C -0.026 -1.087 2.062 0.1339 -0.0177 -0.0967
N -1.132 -1.377 -0.254 0.1763 -0.0140 -0.0454
C -3.506 -0.673 -0.582 -0.0634 -0.0143 -0.0243
C 0.913 -1.114 -2.574 -0.0530 0.0905 0.1128
O 1.060 1.898 -3.101 -0.0283 -0.0910 0.1401
C 2.442 2.439 -4.888 -0.0133 -0.0090 -0.0885
F 4.823 1.402 -5.048 -0.0308 0.0256 0.0017
F 0.997 1.419 -6.948 0.0405 0.0121 -0.0194
F 2.283 4.902 -5.030 0.0372 0.0177 -0.0236
H 2.153 -0.410 10.363 -0.0142 0.0022 -0.0313
H -3.402 -0.181 4.126 0.0565 -0.0081 -0.0043
H 2.415 -1.211 1.881 -0.0793 -0.0004 0.0150
H -4.592 -1.848 0.552 -0.0299 -0.0228 0.0216
H -4.058 -1.007 -2.413 -0.0134 -0.0199 -0.0485
H -4.243 1.099 -0.396 0.0020 0.0653 0.0224
H 2.778 -1.791 -2.347 0.0111 -0.0089 0.0121
H -0.141 -1.638 -3.988 -0.0445 -0.0373 -0.0839

# COC(=O)CC(O)O

Energy above the relaxed shape: 0.0118 hartree

16
positions, forces
C 3.478 -2.592 2.951 0.0026 -0.0089 0.0216
O 2.054 -2.401 0.667 0.0365 -0.0260 -0.0042
C 0.172 -0.887 0.739 -0.0384 0.0461 0.0055
O -0.435 0.349 2.594 0.0031 -0.0060 -0.0009
C -1.237 -0.688 -1.709 0.0129 -0.0014 -0.0114
C -2.141 1.946 -2.383 -0.0147 -0.0155 0.0236
O -3.807 2.913 -0.513 0.0253 -0.0075 0.0184
O 0.035 3.365 -2.636 -0.0117 0.0633 -0.0031
H 4.304 -0.765 3.520 -0.0057 -0.0075 -0.0068
H 2.181 -3.224 4.484 0.0127 0.0037 -0.0102
H 4.989 -3.996 2.613 -0.0119 0.0091 0.0003
H -2.805 -1.929 -1.628 -0.0184 -0.0129 0.0020
H -0.028 -1.352 -3.215 0.0036 -0.0025 -0.0040
H -3.225 1.859 -4.130 -0.0014 0.0026 -0.0007
H -2.930 2.525 1.147 -0.0162 0.0068 -0.0300
H -0.616 5.184 -2.665 0.0217 -0.0435 0.0000